Computed enthalpies of isomers of C4H9F (isolated molecules, 298.15 K, machine-learned potential, ±1 kJ/mol)

| isomer | enthalpy above the lowest of these (kJ/mol) |
| --- | --- |
| CC(C)(C)F | 0.0 |
| CC[C@@H](C)F | 21.1 |
| CC(C)CF | 35.7 |
| CCCCF | 41.9 |